# Electron affinities of radicals, computed (isolated molecules, 298.15 K, ±0.02 eV)

radical: anion, electron affinity (eV)
- O=C[CH]C(CCO)OC(F)(F)F: O=C[CH-]C(CCO)OC(F)(F)F, 2.877